Bond dissociation enthalpies, computed (gas phase, 298.15 K, ±0.02 eV)

CC(C)(C)c1cnco1:

bond	radicals formed	bond dissociation enthalpy (eV)
C-C	methyl radical, [CH3] + C[C](C)c1cnco1	3.225
C-H	[CH2]C(C)(C)c1cnco1 + hydrogen atom, [H]	4.464
C-C	tert-butyl radical, C[C](C)C + [c]1cnco1	4.832
C-H	CC(C)(C)c1cn[c]o1 + hydrogen atom, [H]	5.135
C-H	CC(C)(C)c1[c]nco1 + hydrogen atom, [H]	5.156

CC(C)c1cnco1:

bond	radicals formed	bond dissociation enthalpy (eV)
C-C	methyl radical, [CH3] + C[CH]c1cnco1	3.253
C-H	C[C](C)c1cnco1 + hydrogen atom, [H]	3.628
C-H	[CH2]C(C)c1cnco1 + hydrogen atom, [H]	4.446
C-C	isopropyl radical, C[CH]C + [c]1cnco1	4.865
C-H	CC(C)c1cn[c]o1 + hydrogen atom, [H]	5.137
C-H	CC(C)c1[c]nco1 + hydrogen atom, [H]	5.165

COC(=O)c1cnco1:

bond	radicals formed	bond dissociation enthalpy (eV)
C-O	methyl radical, [CH3] + [O]C(=O)c1cnco1	3.887
C-H	[CH2]OC(=O)c1cnco1 + hydrogen atom, [H]	4.313
C-O	methoxy radical, C[O] + O=[C]c1cnco1	4.338
C-C	CO[C]=O + [c]1cnco1	4.948
C-H	COC(=O)c1cn[c]o1 + hydrogen atom, [H]	5.173
C-H	COC(=O)c1[c]nco1 + hydrogen atom, [H]	5.193

CS(=O)(=O)c1cnco1:

bond	radicals formed	bond dissociation enthalpy (eV)
C-S	methyl radical, [CH3] + O=[S](=O)c1cnco1	3.206
C-S	C[S](=O)=O + [c]1cnco1	3.725
C-H	[CH2]S(=O)(=O)c1cnco1 + hydrogen atom, [H]	4.524
C-H	CS(=O)(=O)c1cn[c]o1 + hydrogen atom, [H]	5.186
C-H	CS(=O)(=O)c1[c]nco1 + hydrogen atom, [H]	5.239

CS(=O)c1cnco1:

bond	radicals formed	bond dissociation enthalpy (eV)
C-S	methyl radical, [CH3] + O=[S]c1cnco1	2.235
C-S	C[S]=O + [c]1cnco1	3.019
C-H	[CH2]S(=O)c1cnco1 + hydrogen atom, [H]	4.448
C-H	CS(=O)c1cn[c]o1 + hydrogen atom, [H]	5.159
C-H	CS(=O)c1[c]nco1 + hydrogen atom, [H]	5.193

Cc1cnco1:

bond	radicals formed	bond dissociation enthalpy (eV)
C-H	[CH2]c1cnco1 + hydrogen atom, [H]	3.831
C-C	methyl radical, [CH3] + [c]1cnco1	4.977
C-H	Cc1cn[c]o1 + hydrogen atom, [H]	5.144
C-H	Cc1[c]nco1 + hydrogen atom, [H]	5.167

ClCc1cnco1:

bond	radicals formed	bond dissociation enthalpy (eV)
C-Cl	chlorine atom, [Cl] + [CH2]c1cnco1	2.948
C-H	Cl[CH]c1cnco1 + hydrogen atom, [H]	3.723
C-C	[CH2]Cl + [c]1cnco1	4.769
C-H	ClCc1cn[c]o1 + hydrogen atom, [H]	5.166
C-H	ClCc1[c]nco1 + hydrogen atom, [H]	5.174

Clc1cnco1:

bond	radicals formed	bond dissociation enthalpy (eV)
C-Cl	chlorine atom, [Cl] + [c]1cnco1	4.392
C-H	Clc1cn[c]o1 + hydrogen atom, [H]	5.170
C-H	Clc1[c]nco1 + hydrogen atom, [H]	5.225